Bond lengths and angles (computed, isolated molecules, atoms numbered as in the SMILES, hydrogens last)

OB(O)CC(=S)C(F)F

| bond | length (Å) |
| --- | --- |
| O1-B2 | 1.356 |
| B2-O3 | 1.355 |
| B2-C4 | 1.596 |
| C4-C5 | 1.485 |
| C5=S6 | 1.623 |
| C5-C7 | 1.514 |
| C7-F8 | 1.355 |
| C7-F9 | 1.357 |
| O1-H10 | 0.963 |
| O3-H11 | 0.960 |
| C4-H12 | 1.093 |
| C4-H13 | 1.088 |
| C7-H14 | 1.087 |

| angle | value (degrees) |
| --- | --- |
| O1-B2-O3 | 119.9 |
| O1-B2-C4 | 122.8 |
| O3-B2-C4 | 117.2 |
| B2-C4-C5 | 113.1 |
| C4-C5-S6 | 125.7 |
| C4-C5-C7 | 115.6 |
| S6-C5-C7 | 118.6 |
| C5-C7-F8 | 109.4 |
| C5-C7-F9 | 108.7 |
| F8-C7-F9 | 107.2 |

O[C@@H](Cl)/C=C/C1CCC1

| bond | length (Å) |
| --- | --- |
| O1-C2 | 1.377 |
| C2-Cl3 | 1.825 |
| C2-C4 | 1.494 |
| C4=C5 | 1.333 |
| C5-C6 | 1.484 |
| C6-C7 | 1.551 |
| C7-C8 | 1.543 |
| C8-C9 | 1.543 |
| C9-C6 | 1.551 |
| O1-H10 | 0.962 |
| C2-H11 | 1.086 |
| C4-H12 | 1.083 |
| C5-H13 | 1.086 |
| C6-H14 | 1.091 |
| C7-H15 | 1.090 |
| C7-H16 | 1.087 |
| C8-H17 | 1.089 |
| C8-H18 | 1.087 |
| C9-H19 | 1.087 |
| C9-H20 | 1.091 |

| angle | value (degrees) |
| --- | --- |
| O1-C2-Cl3 | 110.6 |
| O1-C2-C4 | 115.2 |
| Cl3-C2-C4 | 107.4 |
| C2-C4-C5 | 123.6 |
| C4-C5-C6 | 124.5 |
| C5-C6-C7 | 118.5 |
| C5-C6-C9 | 118.6 |
| C7-C6-C9 | 87.4 |
| C6-C7-C8 | 88.4 |
| C7-C8-C9 | 87.9 |
| C8-C9-C6 | 88.4 |

C=C(/C=C/CC(C)=O)CF

| bond | length (Å) |
| --- | --- |
| C1=C2 | 1.338 |
| C2-C3 | 1.460 |
| C3=C4 | 1.339 |
| C4-C5 | 1.492 |
| C5-C6 | 1.520 |
| C6-C7 | 1.506 |
| C6=O8 | 1.210 |
| C2-C9 | 1.498 |
| C9-F10 | 1.382 |
| C1-H11 | 1.078 |
| C1-H12 | 1.081 |
| C3-H13 | 1.085 |
| C4-H14 | 1.082 |
| C5-H15 | 1.096 |
| C5-H16 | 1.092 |
| C7-H17 | 1.091 |
| C7-H18 | 1.090 |
| C7-H19 | 1.085 |
| C9-H20 | 1.091 |
| C9-H21 | 1.091 |

| angle | value (degrees) |
| --- | --- |
| C1-C2-C3 | 121.2 |
| C1-C2-C9 | 121.6 |
| C3-C2-C9 | 117.2 |
| C2-C3-C4 | 125.4 |
| C3-C4-C5 | 123.2 |
| C4-C5-C6 | 113.2 |
| C5-C6-C7 | 116.0 |
| C5-C6-O8 | 121.8 |
| C7-C6-O8 | 122.2 |
| C2-C9-F10 | 111.3 |

C=C(/C=C\CC(C)=O)CF

| bond | length (Å) |
| --- | --- |
| C1=C2 | 1.342 |
| C2-C3 | 1.465 |
| C3=C4 | 1.343 |
| C4-C5 | 1.505 |
| C5-C6 | 1.522 |
| C6-C7 | 1.505 |
| C6=O8 | 1.211 |
| C2-C9 | 1.497 |
| C9-F10 | 1.398 |
| C1-H11 | 1.081 |
| C1-H12 | 1.080 |
| C3-H13 | 1.085 |
| C4-H14 | 1.084 |
| C5-H15 | 1.091 |
| C5-H16 | 1.084 |
| C7-H17 | 1.090 |
| C7-H18 | 1.085 |
| C7-H19 | 1.091 |
| C9-H20 | 1.088 |
| C9-H21 | 1.089 |

| angle | value (degrees) |
| --- | --- |
| C1-C2-C3 | 118.8 |
| C1-C2-C9 | 118.6 |
| C3-C2-C9 | 122.6 |
| C2-C3-C4 | 131.3 |
| C3-C4-C5 | 129.0 |
| C4-C5-C6 | 109.6 |
| C5-C6-C7 | 116.7 |
| C5-C6-O8 | 121.4 |
| C7-C6-O8 | 122.0 |
| C2-C9-F10 | 110.1 |

N#Cc1cc(C2CC2)n[nH]1

| bond | length (Å) |
| --- | --- |
| N1#C2 | 1.158 |
| C2-C3 | 1.419 |
| C3:C4 | 1.380 |
| C4:C5 | 1.409 |
| C5-C6 | 1.472 |
| C6-C7 | 1.508 |
| C7-C8 | 1.496 |
| C5:N9 | 1.335 |
| N9:N10 | 1.337 |
| N10:C3 | 1.355 |
| C8-C6 | 1.508 |
| C4-H11 | 1.075 |
| C6-H12 | 1.080 |
| C7-H13 | 1.079 |
| C7-H14 | 1.079 |
| C8-H15 | 1.079 |
| C8-H16 | 1.079 |
| N10-H17 | 1.004 |

| angle | value (degrees) |
| --- | --- |
| N1-C2-C3 | 179.3 |
| C2-C3-C4 | 131.5 |
| C2-C3-N10 | 122.0 |
| C4-C3-N10 | 106.5 |
| C3-C4-C5 | 104.6 |
| C4-C5-C6 | 127.7 |
| C4-C5-N9 | 111.1 |
| C6-C5-N9 | 121.3 |
| C5-C6-C7 | 119.3 |
| C5-C6-C8 | 119.2 |
| C7-C6-C8 | 59.4 |
| C6-C7-C8 | 60.3 |
| C7-C8-C6 | 60.3 |
| C5-N9-N10 | 105.2 |

OCCc1cccc(/C=N/[C@@H]2CCCS2)c1/N=N/c1ccns1

| bond | length (Å) |
| --- | --- |
| O1-C2 | 1.415 |
| C2-C3 | 1.529 |
| C3-C4 | 1.511 |
| C4:C5 | 1.390 |
| C5:C6 | 1.392 |
| C6:C7 | 1.385 |
| C7:C8 | 1.395 |
| C8-C9 | 1.475 |
| C9=N10 | 1.270 |
| N10-C11 | 1.454 |
| C11-C12 | 1.528 |
| C12-C13 | 1.522 |
| C13-C14 | 1.525 |
| C14-S15 | 1.828 |
| C8:C16 | 1.407 |
| C16-N17 | 1.416 |
| N17=N18 | 1.256 |
| N18-C19 | 1.401 |
| C19:C20 | 1.379 |
| C20:C21 | 1.408 |
| C21:N22 | 1.327 |
| N22:S23 | 1.635 |
| C16:C4 | 1.406 |
| S23:C19 | 1.707 |
| S15-C11 | 1.834 |
| O1-H24 | 0.966 |
| C2-H25 | 1.095 |
| C2-H26 | 1.090 |
| C3-H27 | 1.091 |
| C3-H28 | 1.091 |
| C5-H29 | 1.082 |
| C6-H30 | 1.081 |
| C7-H31 | 1.080 |
| C9-H32 | 1.089 |
| C11-H33 | 1.088 |
| C12-H34 | 1.091 |
| C12-H35 | 1.089 |
| C13-H36 | 1.090 |
| C13-H37 | 1.091 |
| C14-H38 | 1.087 |
| C14-H39 | 1.089 |
| C20-H40 | 1.079 |
| C21-H41 | 1.080 |

| angle | value (degrees) |
| --- | --- |
| O1-C2-C3 | 113.8 |
| C2-C3-C4 | 114.6 |
| C3-C4-C5 | 119.5 |
| C3-C4-C16 | 122.6 |
| C5-C4-C16 | 117.9 |
| C4-C5-C6 | 121.3 |
| C5-C6-C7 | 120.1 |
| C6-C7-C8 | 120.6 |
| C7-C8-C9 | 119.0 |
| C7-C8-C16 | 118.4 |
| C9-C8-C16 | 122.4 |
| C8-C9-N10 | 120.5 |
| C9-N10-C11 | 120.5 |
| N10-C11-C12 | 109.3 |